Computed electron affinities of radicals (gas phase, 298.15 K, ±0.5 kcal/mol)

radical: anion, electron affinity (kcal/mol)
CC(C)(C)C1CCN(C[NH])CC1: CC(C)(C)C1CCN(C[NH-])CC1, 24.1
[CH2]S(=O)(=O)CC(C)(C)S(C)(=O)=O: [CH2-]S(=O)(=O)CC(C)(C)S(C)(=O)=O, 62.5
CC(C)([CH]S(C)(=O)=O)S(C)(=O)=O: CC(C)([CH-]S(C)(=O)=O)S(C)(=O)=O, 62.5
[CH2]S(=O)(=O)C(C)(C)CS(C)(=O)=O: [CH2-]S(=O)(=O)C(C)(C)CS(C)(=O)=O, 63.2